Computed conformers (isolated molecules, atoms numbered as in the SMILES, hydrogens last, from a machine-learned potential, ±0.004 eV):

**COC(=O)[C@]12CCCS[C@H]1CCC2**

conformer	shape	relative energy (eV)
1	C1-O2-C3-O4 -1°; O2-C3-C5-C6 -17°; C3 on C5 axial; C13 on C5 equatorial; C11 on C10 axial	0.000
2	C1-O2-C3-O4 1°; O2-C3-C5-C6 69°; C3 on C5 equatorial; C13 on C5 axial; C11 on C10 equatorial	0.016
3	C1-O2-C3-O4 -1°; O2-C3-C5-C6 -73°; C3 on C5 equatorial; C13 on C5 axial; C11 on C10 equatorial	0.033
4	C1-O2-C3-O4 0°; O2-C3-C5-C6 -102°; C3 on C5 equatorial; C13 on C5 axial; C11 on C10 equatorial	0.039

**COC(=O)[C@]12CCCS[C@@H]1CCC2**

conformer	shape	relative energy (eV)
1	C1-O2-C3-O4 4°; O2-C3-C5-C6 167°; C3 on C5 axial; C13 on C5 equatorial; C11 on C10 equatorial	0.000
2	C1-O2-C3-O4 0°; O2-C3-C5-C6 -26°; C3 on C5 axial; C13 on C5 equatorial; C11 on C10 equatorial	0.012

**COC(=O)[C@]12CCN(C(C)(C)C)[C@H]1C[C@H](C)S2**

conformer	shape	relative energy (eV)
1	C1-O2-C3-O4 4°; O2-C3-C5-C6 -50°; C7-N8-C9-C10 179°	0.000
2	C1-O2-C3-O4 3°; O2-C3-C5-C6 -46°; C7-N8-C9-C10 174°	0.012
3	C1-O2-C3-O4 -2°; O2-C3-C5-C6 161°; C7-N8-C9-C10 -67°	0.030
4	C1-O2-C3-O4 -4°; O2-C3-C5-C6 152°; C7-N8-C9-C10 62°	0.044
5	C1-O2-C3-O4 3°; O2-C3-C5-C6 -46°; C7-N8-C9-C10 -62°	0.091

**COC(=O)[C@]12CCN(C(C)(C)C)[C@H]1C[C@@H](C)S2**

conformer	shape	relative energy (eV)
1	C1-O2-C3-O4 3°; O2-C3-C5-C6 -47°; C7-N8-C9-C10 -65°	0.000
2	C1-O2-C3-O4 -3°; O2-C3-C5-C6 161°; C7-N8-C9-C10 -67°	0.013
3	C1-O2-C3-O4 3°; O2-C3-C5-C6 -41°; C7-N8-C9-C10 -65°	0.076
4	C1-O2-C3-O4 -4°; O2-C3-C5-C6 164°; C7-N8-C9-C10 58°	0.096

**COC(=O)[C@]12CCN(C(C)(C)C)[C@@H]1C[C@@H](C)S2**

conformer	shape	relative energy (eV)
1	C1-O2-C3-O4 -2°; O2-C3-C5-C6 -10°; C7-N8-C9-C10 -165°	0.000
2	C1-O2-C3-O4 -3°; O2-C3-C5-C6 -6°; C7-N8-C9-C10 -164°	0.001
3	C1-O2-C3-O4 1°; O2-C3-C5-C6 169°; C7-N8-C9-C10 73°	0.002

**COC(=O)[C@]12CCN[C@H]1[C@H](Br)N[C@H](C#N)C2**

conformer	shape	relative energy (eV)
1	C1-O2-C3-O4 2°; O2-C3-C5-C6 -104°	0.000
2	C1-O2-C3-O4 2°; O2-C3-C5-C6 163°; C3 on C5 equatorial; C6 on C5 axial; N8 on C9 equatorial; Br11 on C10 equatorial; C14 on C13 equatorial	0.081
3	C1-O2-C3-O4 -3°; O2-C3-C5-C6 -9°; C3 on C5 equatorial; C6 on C5 axial; N8 on C9 equatorial; Br11 on C10 equatorial; C14 on C13 equatorial	0.124
4	C1-O2-C3-O4 -3°; O2-C3-C5-C6 -9°; C3 on C5 equatorial; C6 on C5 axial; N8 on C9 equatorial; Br11 on C10 equatorial; C14 on C13 equatorial	0.129